**Geometry, computed (gas phase, Å, at the energy minimum)**

44
C13H25N5Si
C -1.1422 1.5136 -0.3655
H -1.1253 0.3763 4.2731
H -2.0186 2.1672 -0.3177
H 1.6082 1.5623 -0.6314
H -4.6803 1.5723 2.3105
H 5.5229 -5.1059 -2.7464
H -2.2455 -0.7955 3.5785
C -1.7967 3.0707 2.6184
C 1.4377 -0.2047 0.6005
C 3.4247 -2.9690 -2.4005
H -0.7889 3.1556 3.0280
C 1.9069 -1.2826 -2.4784
H -1.8482 3.6973 1.7267
C 1.8316 0.4990 -0.7068
H -1.1602 1.4404 -2.5169
N 4.6123 -3.4228 -2.0158
H 2.9105 0.4211 -0.8352
H 1.1109 -1.2266 0.3962
H -0.4348 -1.1623 -1.0963
C 1.1922 -0.0626 -1.9799
H 0.3485 -0.0038 2.4157
C -2.0957 0.2650 3.7885
H -4.2447 0.1436 1.3763
H 2.3347 -0.3080 1.2132
C 0.3888 0.5157 1.4543
N 2.8753 -1.8205 -1.8442
N 4.7228 -4.4981 -2.7760
H -2.4887 3.4836 3.3542
H -1.4070 -0.3699 0.6682
N 2.8525 -3.7610 -3.3455
H -4.1046 1.7465 0.6562
H 1.5437 -1.7089 -3.4172
C -1.2590 0.7405 -1.6822
Si -2.2185 1.2897 2.2277
H 1.2903 0.6829 -2.7800
H -0.5809 -0.9272 -2.8163
N 3.6966 -4.7310 -3.5712
H -0.2893 2.1918 -0.3938
H -2.2727 0.3349 -1.7426
H 0.7615 1.5232 1.6725
C -0.2977 -0.4235 -1.8881
C -1.0422 0.6392 0.9047
H -2.8597 0.5709 4.5056
C -3.9714 1.1806 1.5791
SMILES: C[Si](C)(C)[C@@H]1CCC[C@@H](/C=N/c2nn[nH]n2)CCC1

31
C10H19ClS
H -0.3221 -1.0178 -0.8435
Cl 2.8172 0.2350 0.6251
H -1.9379 -2.1151 0.3383
C 1.6504 -0.4977 -0.5411
H -2.2819 3.2288 -3.1548
C -0.1744 0.9863 -0.1552
H 1.1630 -0.1917 2.6426
H 0.3977 -3.1467 0.4145
C 0.5628 -2.5643 1.3236
C 0.5124 1.4584 -1.4533
H -2.0542 2.8898 -1.4333
H -1.2523 1.1368 -0.1814
H 1.6358 -2.4182 1.4503
C 1.5696 0.3796 -1.7834
H 2.5298 0.8020 -2.0655
H -0.1944 -1.0263 3.3999
H -0.8869 3.9148 -2.3051
H -2.2523 -0.5773 1.1491
H 1.2208 -0.2437 -2.6107
H -0.4616 0.4960 2.5604
C -1.5411 3.0480 -2.3799
H 0.2019 -3.1537 2.1675
C 0.2070 -0.4903 -0.0370
H 0.2268 1.5417 0.6924
H -2.0005 -2.0387 2.1020
H 2.0389 -1.4909 -0.7412
H 0.9820 2.4314 -1.3158
C 0.1088 -0.4328 2.5358
S -0.6073 1.5897 -2.8670
C -0.1764 -1.2284 1.2610
C -1.6816 -1.5048 1.2058
SMILES: CS[C@H]1C[C@H](C(C)(C)C)[C@H](Cl)C1

16
C4H5NO6
C 1.6400 -0.3209 -1.1572
C -0.3207 0.6762 1.7440
O 1.8209 -1.5439 -1.8351
O -1.7183 1.4434 -0.0648
H 2.6024 -0.0260 -0.7490
N 0.7795 -1.6729 -2.8300
H -0.4905 -0.2828 2.2286
H 1.2929 0.4580 -1.8383
O 0.8465 -2.7071 -3.3587
H -0.0141 1.4106 2.4832
O 0.7222 0.5974 0.7907
O -0.1862 -1.3305 0.0533
O -2.6001 1.1580 1.9845
H -3.3894 1.4582 1.5165
C 0.6177 -0.4502 -0.0535
C -1.6025 1.1326 1.0858
SMILES: O=NOCC(=O)OCC(=O)O

29
C9H14F3NO2
H -0.2484 -0.2988 1.9738
H -2.3094 -3.1542 -2.0071
H 1.4180 -1.8509 -0.0599
C 1.3137 -1.1152 0.7392
H 2.5666 0.6741 2.0540
H -3.9112 -2.6420 -1.3999
O -0.6314 -1.2308 -2.2246
H 1.8788 -1.4686 1.6019
C -0.6400 -0.0049 -0.1319
C -0.1592 -0.8761 1.0558
H 2.7121 0.1688 -0.3470
C -2.9745 -2.3128 -1.8335
N 1.9591 1.1336 1.3880
C -1.6933 0.9972 0.3181
H -0.7484 -1.7842 1.1589
F -2.2608 1.6061 -0.7359
C 0.6308 0.7098 -0.6532
C 2.5356 2.4239 1.0435
H 0.8081 0.3934 -1.6775
C -1.2084 -0.9268 -1.2121
O -2.4027 -1.4175 -0.8715
C 1.7886 0.2467 0.2428
F -1.1543 1.9550 1.0790
H 2.7724 2.9654 1.9565
H -3.1455 -1.7923 -2.7718
F -2.6729 0.4471 1.0376
H 3.4470 2.3432 0.4364
H 1.8140 3.0209 0.4889
H 0.5155 1.7899 -0.6484
SMILES: CN[C@H]1CC[C@@](C(=O)OC)(C(F)(F)F)C1

30
C12H16ClN
H 3.9473 -2.1331 -1.7152
H -3.0465 0.9425 1.2092
H -0.3768 0.2234 -1.5735
C -0.8394 -0.5506 1.7382
H -1.0614 -2.6161 1.1745
H 1.7999 -0.8272 -2.0095
H -1.0786 4.3170 -0.5443
C 0.2630 1.5019 0.7869
H -0.4164 -1.2646 -2.5388
H 0.1624 -0.7332 2.1302
C -1.0297 3.3479 -0.0684
H -3.1599 3.1571 0.1306
C -2.1991 2.6946 0.3089
C 1.9900 -1.4458 -1.1441
Cl 4.3305 -0.3587 -0.2409
H -1.5368 -0.6490 2.5735
C -0.7643 -0.7991 -1.6158
H 3.4663 -2.5449 -0.0592
H 1.2243 1.0330 0.9565
H 1.1152 3.2516 -0.1116
C 3.3920 -1.7989 -0.8448
N -0.3455 -1.6045 -0.4896
H -1.8501 -0.7576 -1.6362
C -0.9029 0.8344 1.1587
C -2.1332 1.4473 0.9183
C -1.1708 -1.6355 0.7047
C 0.2015 2.7503 0.1762
C 0.9935 -1.8324 -0.3255
H 1.2346 -2.4080 0.5631
H -2.2092 -1.5419 0.3879
SMILES: CN(/C=C/CCl)CCc1ccccc1

20
C7H10O3
H -0.9549 0.9752 -0.6533
C -0.1954 0.3634 -0.1605
O -0.7637 0.9956 2.0342
C 0.6560 -0.4324 -2.3912
C 1.9101 0.3101 -2.3020
C -1.3048 0.6929 3.3272
H 3.8568 1.4560 -2.1156
H -1.3579 -1.8998 -0.4161
O -1.0333 -1.6181 -1.2790
H -2.3173 0.3112 3.2312
H 0.7983 -1.3335 -2.9866
C 2.9435 0.9208 -2.1937
O -1.1084 -1.1468 1.4816
C 0.1230 -0.8468 -1.0253
H 0.8813 -1.4538 -0.5197
H -1.2957 1.6302 3.8703
H -0.1023 0.1701 -2.8941
H -0.6887 -0.0488 3.8276
H 0.6853 0.9896 -0.0205
C -0.7320 -0.0350 1.1857
SMILES: C#CC[C@H](O)CC(=O)OC